Isomers of C8H16BrO4P, computed (isolated molecules, 298.15 K, ±1 kJ/mol)

isomer: ΔH relative to the lowest isomer listed (kJ/mol)
- COP(=O)(OC)O[C@@H]1CCC[C@H](Br)C1: 0.0
- COP(=O)(OC)O[C@@H]1CCC[C@@H](Br)C1: 0.0